# Computed conformers of C#Cc1nc(C(C)=O)c[nH]1 (gas phase, atoms numbered as in the SMILES, hydrogens last, ±0.4 kJ/mol)

conformer	shape	relative energy (kJ/mol)
1	N4-C5-C6-C7 0°	0.00
2	N4-C5-C6-C7 -180°	18.59